## Computed conformers (isolated molecules, atoms numbered as in the SMILES, hydrogens last, ±0.4 kJ/mol)

### C[C@H]1CO[C@H](Oc2ccccc2)[C@@H]2SCNC[C@H]21

conformer: shape | relative energy (kJ/mol)
1: O4-C5-O6-C7 74°; C5-O6-C7-C8 167°; C1 on C2 axial; O6 on C5 axial; S14 on C13 equatorial; C17 on C18 equatorial; C5 on C13 equatorial; C2 on C18 equatorial | 0.00
2: O4-C5-O6-C7 70°; C5-O6-C7-C8 -124°; C1 on C2 axial; O6 on C5 axial; S14 on C13 equatorial; C17 on C18 equatorial; C5 on C13 equatorial; C2 on C18 equatorial | 8.59

### C[C@H]1CO[C@H](Oc2ccccc2)[C@@H]2SCNC[C@@H]21

1: O4-C5-O6-C7 75°; C5-O6-C7-C8 -15° | 0.00
2: O4-C5-O6-C7 73°; C5-O6-C7-C8 166° | 0.08
3: O4-C5-O6-C7 154°; C5-O6-C7-C8 -173° | 9.80
4: O4-C5-O6-C7 157°; C5-O6-C7-C8 0° | 10.01
5: O4-C5-O6-C7 73°; C5-O6-C7-C8 174° | 12.28

### C[C@H]1CO[C@@H](Oc2ccccc2)[C@H]2SCNC[C@H]21

1: O4-C5-O6-C7 -73°; C5-O6-C7-C8 13° | 0.00
2: O4-C5-O6-C7 -77°; C5-O6-C7-C8 -163° | 9.78
3: O4-C5-O6-C7 -77°; C5-O6-C7-C8 15° | 11.61
4: O4-C5-O6-C7 -77°; C5-O6-C7-C8 -167° | 17.32